Computed reaction thermochemistry (gas phase, 298.15 K, machine-learned potential, ±0.6 kcal/mol):

reaction: ΔH (kcal/mol)
- CCOc1ncno1 + ClCl = CCOc1nc(Cl)no1 + Cl: -26.1
- CCOc1ncno1 + ClCl = ClCCOc1ncno1 + Cl: -25.9
- CCOc1ncno1 + O[N+](=O)[O-] = CCOc1nc([N+](=O)[O-])no1 + O: -18.6
- CCOc1ncno1 + ClCl = CC(Cl)Oc1ncno1 + Cl: -29.5
- CCOc1ncon1 + O[N+](=O)[O-] = CCOc1noc([N+](=O)[O-])n1 + O: -15.7
- CCOc1ncon1 + C = CC + COc1ncon1: 6.0
- CCOc1ncon1 + ClCl = CCOc1noc(Cl)n1 + Cl: -25.6
- CCOc1ncon1 + ClCl = CC(Cl)Oc1ncon1 + Cl: -29.8
- CCOc1ncsn1 + ClCl = CCOc1nsc(Cl)n1 + Cl: -26.7
- CCOc1ncsn1 + ClCl = CC(Cl)Oc1ncsn1 + Cl: -30.7
- CCOc1ncsn1 + ClCl = ClCCOc1ncsn1 + Cl: -26.4
- CCOc1ncsn1 + O[N+](=O)[O-] = CCOc1nsc([N+](=O)[O-])n1 + O: -21.1